## Geometry (computed, isolated molecules, Å, at the energy minimum)

44
C17H20N2O5
H 0.418 3.589 -0.096
H -4.608 -2.262 -2.215
H 3.187 -1.589 -2.524
C 2.728 1.359 -1.352
C 3.498 -0.556 -2.416
C -2.330 0.155 1.986
O -3.208 -2.315 -0.716
C -3.544 -2.066 -2.082
H -2.778 -2.962 1.388
H 4.083 0.036 3.039
H 4.463 -0.493 -1.920
H 3.977 -1.299 1.864
H 5.155 0.013 1.623
N -3.138 -0.014 -0.962
C 0.028 -0.471 2.630
H -0.950 1.569 0.131
O 3.266 0.533 1.199
C 4.162 -0.230 1.985
H -4.046 -0.974 1.366
O -2.496 -2.218 1.928
H -0.378 -1.103 3.408
O 3.661 1.980 -1.785
C -0.839 0.253 1.819
C 1.085 1.107 0.596
H -1.534 -1.168 -0.335
C -2.953 -1.045 1.283
H -2.584 0.073 3.043
H 2.053 -0.978 3.105
C 1.408 -0.413 2.450
H -2.208 -0.490 -2.766
C 1.648 1.932 -0.485
H -3.915 -0.062 -2.930
H -2.803 1.060 1.602
H -4.087 0.169 -0.649
N 1.867 4.730 -2.676
C -2.617 -1.113 -0.191
C 1.939 0.377 1.437
H -2.976 -2.733 -2.731
C -0.290 1.037 0.805
C 1.606 3.999 -1.816
O 2.491 0.067 -1.612
C 1.184 3.169 -0.733
C -3.193 -0.586 -2.310
H 3.564 -0.068 -3.385
SMILES: COC(=O)/C(=C\C#N)c1cc(C[C@H](O)[C@@H]2NCCO2)ccc1OC